Computed conformers (gas phase, atoms numbered as in the SMILES, hydrogens last, from a machine-learned potential, ±0.4 kJ/mol)

O=C(C/C(=C/c1c[nH]cn1)c1ncco1)[C@H]1CC[C@@H]2CC[C@H]2NC1:

conformer	shape	energy above the lowest (kJ/mol)
1	O1-C2-C3-C4 -150°; C2-C3-C4-C5 -108°; C4-C5-C6-C7 -10°; C3-C4-C11-N12 -154°; O1-C2-C16-C17 -40°	0.00
2	O1-C2-C3-C4 124°; C2-C3-C4-C5 -77°; C4-C5-C6-C7 2°; C3-C4-C11-N12 -4°; O1-C2-C16-C17 -24°	8.08
3	O1-C2-C3-C4 -135°; C2-C3-C4-C5 -106°; C4-C5-C6-C7 2°; C3-C4-C11-N12 -180°; O1-C2-C16-C17 -47°	10.77
4	O1-C2-C3-C4 -156°; C2-C3-C4-C5 -106°; C4-C5-C6-C7 159°; C3-C4-C11-N12 -35°; O1-C2-C16-C17 -101°	12.83
5	O1-C2-C3-C4 41°; C2-C3-C4-C5 -118°; C4-C5-C6-C7 -12°; C3-C4-C11-N12 0°; O1-C2-C16-C17 -19°	17.11

O=C(C/C(=C\c1c[nH]cn1)c1ncco1)[C@H]1CC[C@H]2CC[C@H]2NC1:

conformer	shape	energy above the lowest (kJ/mol)
1	O1-C2-C3-C4 -121°; C2-C3-C4-C5 84°; C4-C5-C6-C7 -14°; C3-C4-C11-N12 -4°; O1-C2-C16-C17 -107°	0.00
2	O1-C2-C3-C4 5°; C2-C3-C4-C5 83°; C4-C5-C6-C7 -179°; C3-C4-C11-N12 -4°; O1-C2-C16-C17 -96°; hydrogen bond N23-H···O1 2.28 Å	2.72
3	O1-C2-C3-C4 161°; C2-C3-C4-C5 -67°; C4-C5-C6-C7 -177°; C3-C4-C11-N12 179°; O1-C2-C16-C17 -2°	12.06
4	O1-C2-C3-C4 -4°; C2-C3-C4-C5 -74°; C4-C5-C6-C7 177°; C3-C4-C11-N12 3°; O1-C2-C16-C17 -82°	14.19

O=C(C/C(=N/O)[C@H]1CCCN1/C=N/OCCO)c1cncs1:

conformer	shape	energy above the lowest (kJ/mol)
1	O1-C2-C3-C4 -105°; C2-C3-C4-N5 -113°; C4-N5-O6-H25 173°; C3-C4-C7-C8 -93°; C10-N11-C12-N13 -168°; hydrogen bond O17-H···N13 2.07 Å	0.00
2	O1-C2-C3-C4 40°; C2-C3-C4-N5 -130°; C4-N5-O6-H25 179°; C3-C4-C7-C8 -112°; C10-N11-C12-N13 -165°	3.71
3	O1-C2-C3-C4 -106°; C2-C3-C4-N5 3°; C4-N5-O6-H25 169°; C3-C4-C7-C8 -78°; C10-N11-C12-N13 -162°; hydrogen bond O17-H···N13 2.13 Å	4.44
4	O1-C2-C3-C4 -113°; C2-C3-C4-N5 -116°; C4-N5-O6-H25 177°; C3-C4-C7-C8 -109°; C10-N11-C12-N13 -168°	8.16
5	O1-C2-C3-C4 -44°; C2-C3-C4-N5 119°; C4-N5-O6-H25 176°; C3-C4-C7-C8 -104°; C10-N11-C12-N13 16°	12.35

O=C(C/C(=N/O)[C@H]1CCCN1/C=N\OCCO)c1cncs1:

conformer	shape	energy above the lowest (kJ/mol)
1	O1-C2-C3-C4 -106°; C2-C3-C4-N5 -111°; C4-N5-O6-H25 179°; C3-C4-C7-C8 -95°; C10-N11-C12-N13 -174°; hydrogen bond O17-H···O6 2.14 Å	0.00
2	O1-C2-C3-C4 108°; C2-C3-C4-N5 124°; C4-N5-O6-H25 -180°; C3-C4-C7-C8 -45°; C10-N11-C12-N13 31°	5.18
3	O1-C2-C3-C4 -90°; C2-C3-C4-N5 -16°; C4-N5-O6-H25 179°; C3-C4-C7-C8 -95°; C10-N11-C12-N13 -177°	15.02
4	O1-C2-C3-C4 -117°; C2-C3-C4-N5 -107°; C4-N5-O6-H25 179°; C3-C4-C7-C8 -54°; C10-N11-C12-N13 27°; hydrogen bond O17-H···N13 2.03 Å	18.60
5	O1-C2-C3-C4 -105°; C2-C3-C4-N5 -109°; C4-N5-O6-H25 176°; C3-C4-C7-C8 -97°; C10-N11-C12-N13 -176°	19.30

O=C(C/C(=N\O)[C@H]1CCCN1/C=N/OCCO)c1cncs1:

conformer	shape	energy above the lowest (kJ/mol)
1	O1-C2-C3-C4 46°; C2-C3-C4-N5 -111°; C4-N5-O6-H25 179°; C3-C4-C7-C8 -150°; C10-N11-C12-N13 -169°; hydrogen bond O17-H···N20 2.16 Å	0.00
2	O1-C2-C3-C4 -134°; C2-C3-C4-N5 -121°; C4-N5-O6-H25 -178°; C3-C4-C7-C8 -157°; C10-N11-C12-N13 -156°; hydrogen bond O17-H···O1 1.92 Å	3.26
3	O1-C2-C3-C4 -134°; C2-C3-C4-N5 -117°; C4-N5-O6-H25 -177°; C3-C4-C7-C8 -156°; C10-N11-C12-N13 -160°	11.77
4	O1-C2-C3-C4 34°; C2-C3-C4-N5 -107°; C4-N5-O6-H25 179°; C3-C4-C7-C8 -145°; C10-N11-C12-N13 -169°	13.53
5	O1-C2-C3-C4 -22°; C2-C3-C4-N5 -75°; C4-N5-O6-H25 179°; C3-C4-C7-C8 -60°; C10-N11-C12-N13 10°	21.14

O=C(C/C(=N\O)[C@H]1CCCN1/C=N\OCCO)c1cncs1:

conformer	shape	energy above the lowest (kJ/mol)
1	O1-C2-C3-C4 -47°; C2-C3-C4-N5 98°; C4-N5-O6-H25 -164°; C3-C4-C7-C8 -73°; C10-N11-C12-N13 -161°; hydrogen bond O17-H···O1 1.98 Å	0.00
2	O1-C2-C3-C4 -33°; C2-C3-C4-N5 -72°; C4-N5-O6-H25 179°; C3-C4-C7-C8 -63°; C10-N11-C12-N13 38°	2.99
3	O1-C2-C3-C4 -45°; C2-C3-C4-N5 -69°; C4-N5-O6-H25 179°; C3-C4-C7-C8 -90°; C10-N11-C12-N13 179°	14.40